## Reaction energies, computed (isolated molecules, 298.15 K, machine-learned potential, ±3 kJ/mol)

| reaction | type | reaction enthalpy (kJ/mol) | ΔG (kJ/mol) |
| --- | --- | --- | --- |
| CCC=CC=CC=O + 1,3-butadiene (C=CC=C) ⇌ CCC1CC=CCC1C=CC=O | Diels-Alder reaction with 1,3-butadiene | -143 | -80 |
| CCC=CC=CC=O + water (O) ⇌ CCC=CC=CC(O)O | hydration of the carbonyl group | -6 | 40 |